**Electron affinities of radicals, calculated (isolated molecules, 298.15 K, from a machine-learned potential, ±2 kJ/mol)**

radical,anion,electron affinity (kJ/mol)
[NH]C(=O)c1cc(C(N)=O)[nH]n1,[NH-]C(=O)c1cc(C(N)=O)[nH]n1,298.8
[NH]C(=O)c1cc(C(N)=O)n[nH]1,[NH-]C(=O)c1cc(C(N)=O)n[nH]1,349.6
NC(=O)C1=CC(C(N)=O)=N[N]1,NC(=O)c1cc(C(N)=O)[n-]n1,390.2